Conformers, calculated (isolated molecules, atoms numbered as in the SMILES, hydrogens last, machine-learned potential, ±0.4 kJ/mol):

**ON[C@@]12CCC[C@H](Cl)[C@H]1C2**

{"conformer": "1", "shape": "H11-O1-N2-C3 121°; O1-N2-C3-C4 81°", "energy_above_the_lowest_kj_per_mol": 0.00}
{"conformer": "2", "shape": "H11-O1-N2-C3 -133°; O1-N2-C3-C4 -28°", "energy_above_the_lowest_kj_per_mol": 0.56}
{"conformer": "3", "shape": "H11-O1-N2-C3 -128°; O1-N2-C3-C4 90°", "energy_above_the_lowest_kj_per_mol": 3.41}
{"conformer": "4", "shape": "H11-O1-N2-C3 -132°; O1-N2-C3-C4 -24°", "energy_above_the_lowest_kj_per_mol": 7.36}

**ON[C@@]12CCC[C@@]13CCSC[C@H]3SC2**

{"conformer": "1", "shape": "H15-O1-N2-C3 -125°; O1-N2-C3-C4 64°", "energy_above_the_lowest_kj_per_mol": 0.00}
{"conformer": "2", "shape": "H15-O1-N2-C3 125°; O1-N2-C3-C4 59°; C6 on C7 axial; C3 on C7 equatorial; S13 on C12 axial", "energy_above_the_lowest_kj_per_mol": 4.47}
{"conformer": "3", "shape": "H15-O1-N2-C3 -127°; O1-N2-C3-C4 68°", "energy_above_the_lowest_kj_per_mol": 4.97}
{"conformer": "4", "shape": "H15-O1-N2-C3 123°; O1-N2-C3-C4 165°; C6 on C7 axial; C3 on C7 equatorial; S13 on C12 axial", "energy_above_the_lowest_kj_per_mol": 5.46}
{"conformer": "5", "shape": "H15-O1-N2-C3 124°; O1-N2-C3-C4 -60°", "energy_above_the_lowest_kj_per_mol": 10.85}

**ON[C@@]12CCC[C@]13CCSC[C@@H]3SC2**

{"conformer": "1", "shape": "H15-O1-N2-C3 -126°; O1-N2-C3-C4 74°", "energy_above_the_lowest_kj_per_mol": 0.00}
{"conformer": "2", "shape": "H15-O1-N2-C3 122°; O1-N2-C3-C4 67°", "energy_above_the_lowest_kj_per_mol": 7.64}
{"conformer": "3", "shape": "H15-O1-N2-C3 -127°; O1-N2-C3-C4 73°", "energy_above_the_lowest_kj_per_mol": 12.61}
{"conformer": "4", "shape": "H15-O1-N2-C3 124°; O1-N2-C3-C4 -48°", "energy_above_the_lowest_kj_per_mol": 15.63}
{"conformer": "5", "shape": "H15-O1-N2-C3 125°; O1-N2-C3-C4 62°", "energy_above_the_lowest_kj_per_mol": 18.23}

**ON[C@@]12CCC[C@@H]1NCO2**

{"conformer": "1", "shape": "H11-O1-N2-C3 46°; O1-N2-C3-C4 67°; hydrogen bond O1-H···O10 2.24 Å", "energy_above_the_lowest_kj_per_mol": 0.00}
{"conformer": "2", "shape": "H11-O1-N2-C3 -112°; O1-N2-C3-C4 -166°", "energy_above_the_lowest_kj_per_mol": 3.94}
{"conformer": "3", "shape": "H11-O1-N2-C3 -129°; O1-N2-C3-C4 -45°", "energy_above_the_lowest_kj_per_mol": 5.92}
{"conformer": "4", "shape": "H11-O1-N2-C3 -125°; O1-N2-C3-C4 62°", "energy_above_the_lowest_kj_per_mol": 10.00}
{"conformer": "5", "shape": "H11-O1-N2-C3 -128°; O1-N2-C3-C4 -47°", "energy_above_the_lowest_kj_per_mol": 11.16}

**ON[C@@]12CCC[C@H]1NCO2**

{"conformer": "1", "shape": "H11-O1-N2-C3 135°; O1-N2-C3-C4 -174°; hydrogen bond N8-H···O1 2.19 Å", "energy_above_the_lowest_kj_per_mol": 0.00}
{"conformer": "2", "shape": "H11-O1-N2-C3 93°; O1-N2-C3-C4 66°", "energy_above_the_lowest_kj_per_mol": 7.03}
{"conformer": "3", "shape": "H11-O1-N2-C3 -126°; O1-N2-C3-C4 71°", "energy_above_the_lowest_kj_per_mol": 12.31}
{"conformer": "4", "shape": "H11-O1-N2-C3 61°; O1-N2-C3-C4 177°; hydrogen bond O1-H···N8 2.06 Å", "energy_above_the_lowest_kj_per_mol": 13.73}
{"conformer": "5", "shape": "H11-O1-N2-C3 124°; O1-N2-C3-C4 -48°", "energy_above_the_lowest_kj_per_mol": 18.51}

**ON[C@@]12CCCCC[C@@]13CCCC[C@@]3(Cl)[C@@H](N[C@H]1CS1)O2**

{"conformer": "1", "shape": "H22-O1-N2-C3 47°; O1-N2-C3-C4 64°; C14-C16-N17-C18 -169°; C16-N17-C18-C19 -162°; C8 on C9 equatorial; C3 on C9 axial; Cl15 on C14 axial; C16 on C14 equatorial; hydrogen bond O1-H···O21 2.11 Å", "energy_above_the_lowest_kj_per_mol": 0.00}
{"conformer": "2", "shape": "H22-O1-N2-C3 49°; O1-N2-C3-C4 63°; C14-C16-N17-C18 -89°; C16-N17-C18-C19 -147°; C8 on C9 equatorial; C3 on C9 axial; Cl15 on C14 axial; C16 on C14 equatorial; hydrogen bond O1-H···O21 2.14 Å", "energy_above_the_lowest_kj_per_mol": 6.19}
{"conformer": "3", "shape": "H22-O1-N2-C3 -45°; O1-N2-C3-C4 155°; C14-C16-N17-C18 -172°; C16-N17-C18-C19 -164°; hydrogen bond O1-H···O21 2.04 Å", "energy_above_the_lowest_kj_per_mol": 9.15}
{"conformer": "4", "shape": "H22-O1-N2-C3 50°; O1-N2-C3-C4 59°; C14-C16-N17-C18 -168°; C16-N17-C18-C19 86°; hydrogen bond O1-H···O21 2.20 Å", "energy_above_the_lowest_kj_per_mol": 11.77}
{"conformer": "5", "shape": "H22-O1-N2-C3 -43°; O1-N2-C3-C4 153°; C14-C16-N17-C18 -169°; C16-N17-C18-C19 86°; hydrogen bond O1-H···O21 2.02 Å", "energy_above_the_lowest_kj_per_mol": 13.04}